Reaction thermochemistry, calculated (gas phase, 298.15 K, from a machine-learned potential, ±2 kJ/mol):

| reaction | type | reaction enthalpy (kJ/mol) |
| --- | --- | --- |
| CC#CCC(O)(O)OC + chlorine (ClCl) -> CC#CC(Cl)C(O)(O)OC + hydrogen chloride (Cl) | chlorination of a saturated carbon | -109.0 |
| CC#CCC(O)(O)OC + methane (C) -> CC#CC + COC(C)(O)O | exchange of groups with methane | 9.6 |
| CC#CCC(O)(OC)[Si](C)(C)C + methane (C) -> CC#CC + COC(C)(O)[Si](C)(C)C | exchange of groups with methane | 11.5 |
| CC#CCC(O)(OC)[Si](C)(C)C + hydrogen ([H][H]) -> CC=CCC(O)(OC)[Si](C)(C)C | hydrogenation of the C#C bond to C=C | -162.0 |
| CC#CCC(O)OC + methane (C) -> CC#CCC + COCO | exchange of groups with methane | 36.0 |
| CC#CCC(O)OC -> CC#CC=COC + water (O) | loss of water | 54.1 |
| CCC(C)(O)OC -> C=C(CC)OC + water (O) | loss of water | 62.9 |
| CCC(C)(O)OC -> CC=C(C)OC + water (O) | loss of water | 64.5 |